## Computed isomers (isolated molecules, 298.15 K)

### C5H9NO2 (±0.4 kcal/mol)

| isomer | relative enthalpy (kcal/mol) |
| --- | --- |
| NC/C(O)=C/[C@H]1CO1 | 44.9 |
| NC[C@H]1CCOC1=O | 0.0 |
| NCC(=O)/C=C/CO | 26.5 |
| COOCCCC#N | 79.0 |
| COC(=O)CC(C)=N | 6.8 |

### C5H9N3 (±0.18 kcal/mol)

| isomer | relative enthalpy (kcal/mol) |
| --- | --- |
| CN(/C=C/N)CC#N | 2.6 |
| CN(/C=C\N)CC#N | 0.0 |

### C14H26F3N4O2P (±0.3 kcal/mol)

| isomer | relative enthalpy (kcal/mol) |
| --- | --- |
| CP(C)N1C[C@H](N)CC[C@@H]1CC(=O)[C@H]1CNCN[C@H]1OC(F)(F)F | 0.0 |
| CP(C)N1C[C@H](N)CC[C@@H]1CC(=O)[C@@H]1CNCN[C@H]1OC(F)(F)F | 4.2 |
| CP(C)N1C[C@H](N)CC[C@H]1CC(=O)[C@H]1CNCN[C@@H]1OC(F)(F)F | 2.3 |
| CP(C)N1C[C@H](N)CC[C@H]1CC(=O)[C@H]1CNCN[C@H]1OC(F)(F)F | 3.8 |

### C11H11NOS (±0.6 kcal/mol)

| isomer | relative enthalpy (kcal/mol) |
| --- | --- |
| CSc1ccc2c(C(C)=O)c[nH]c2c1 | 0.0 |
| COc1ccc2ccc(SC)nc2c1 | 8.4 |
| CSc1coc(Cc2ccccc2)n1 | 16.2 |
| CSc1c[nH]c2cc(C(C)=O)ccc12 | 0.8 |
| c1csc(-c2cc(C3CCC3)on2)c1 | 57.1 |
| NCc1ccc(Oc2ccccc2)s1 | 26.1 |
| CSc1ccc2ccc(CO)cc2n1 | 3.2 |
| CSc1cc(-c2ccc(C)cc2)no1 | 36.6 |
| CSc1ccc2ccc(CO)nc2c1 | 2.5 |
| Nc1ccc(-c2ccc(CO)s2)cc1 | 8.5 |
| COc1ccc2ccc(SC)cc2n1 | 3.9 |
| Nc1cc(Cc2ccccc2)c(S)o1 | 17.8 |